Conformers, computed (isolated molecules, atoms numbered as in the SMILES, hydrogens last, ±0.4 kJ/mol)

CC(C)(CCCO)[C@@H]1CCC[C@@H]2CNCC[C@@H]2C1:

conformer: shape, relative energy (kJ/mol)
- 1: C1-C2-C4-C5 -174°; C2-C4-C5-C6 -176°; C4-C5-C6-O7 -66°; C5-C6-O7-H31 67°; C1-C2-C8-C9 67°; C11 on C12 axial; C18 on C17 equatorial, 0.00
- 2: C1-C2-C4-C5 -64°; C2-C4-C5-C6 175°; C4-C5-C6-O7 -178°; C5-C6-O7-H31 -60°; C1-C2-C8-C9 174°; C11 on C12 axial; C18 on C17 equatorial, 7.72
- 3: C1-C2-C4-C5 -79°; C2-C4-C5-C6 66°; C4-C5-C6-O7 -88°; C5-C6-O7-H31 -176°; C1-C2-C8-C9 -59°; C11 on C12 axial; C18 on C17 equatorial, 10.81
- 4: C1-C2-C4-C5 -68°; C2-C4-C5-C6 90°; C4-C5-C6-O7 177°; C5-C6-O7-H31 180°; C1-C2-C8-C9 -59°; C11 on C12 axial; C18 on C17 equatorial, 12.08
- 5: C1-C2-C4-C5 86°; C2-C4-C5-C6 -67°; C4-C5-C6-O7 -59°; C5-C6-O7-H31 62°; C1-C2-C8-C9 -49°; C11 on C12 axial; C18 on C17 equatorial, 13.61

CC(C)(CCCO)[C@@H]1CCC[C@H]2CNCC[C@H]2C1:

- 1: C1-C2-C4-C5 -180°; C2-C4-C5-C6 -174°; C4-C5-C6-O7 66°; C5-C6-O7-H31 -178°; C1-C2-C8-C9 56°; C11 on C12 axial; C18 on C17 equatorial, 0.00
- 2: C1-C2-C4-C5 70°; C2-C4-C5-C6 -173°; C4-C5-C6-O7 -176°; C5-C6-O7-H31 -62°; C1-C2-C8-C9 -177°; C11 on C12 axial; C18 on C17 equatorial, 12.06
- 3: C1-C2-C4-C5 -54°; C2-C4-C5-C6 101°; C4-C5-C6-O7 -177°; C5-C6-O7-H31 179°; C1-C2-C8-C9 -65°; C11 on C12 axial; C18 on C17 equatorial, 12.89
- 4: C1-C2-C4-C5 -40°; C2-C4-C5-C6 -66°; C4-C5-C6-O7 -166°; C5-C6-O7-H31 -176°; C1-C2-C8-C9 176°; C11 on C12 axial; C18 on C17 equatorial, 16.62
- 5: C1-C2-C4-C5 -87°; C2-C4-C5-C6 67°; C4-C5-C6-O7 54°; C5-C6-O7-H31 60°; C1-C2-C8-C9 176°; C11 on C12 axial; C18 on C17 equatorial, 17.73